Conformers, calculated (gas phase, atoms numbered as in the SMILES, hydrogens last, from a machine-learned potential, ±0.4 kJ/mol)

CC(=O)N[C@H]1CC[C@@]2(C)CO[C@H]3CCO[C@H]3[C@H]2C1

conformer: shape, relative energy (kJ/mol)
1: C1-C2-N4-C5 -177°; C2-N4-C5-C6 76°, 0.0
2: C1-C2-N4-C5 -179°; C2-N4-C5-C6 76°, 0.5
3: C1-C2-N4-C5 174°; C2-N4-C5-C6 147°, 2.9
4: C1-C2-N4-C5 173°; C2-N4-C5-C6 151°, 2.9
5: C1-C2-N4-C5 175°; C2-N4-C5-C6 157°, 10.1

CC(=O)N[C@H]1CC[C@]2(/C=N/O)[C@H](C#N)CC[C@H]12

1: C1-C2-N4-C5 177°; C2-N4-C5-C6 153°; C7-C8-C9-N10 106°; C9-N10-O11-H28 -179°, 0.0
2: C1-C2-N4-C5 -178°; C2-N4-C5-C6 150°; C7-C8-C9-N10 -133°; C9-N10-O11-H28 -177°, 1.2
3: C1-C2-N4-C5 -180°; C2-N4-C5-C6 153°; C7-C8-C9-N10 -1°; C9-N10-O11-H28 178°, 1.4
4: C1-C2-N4-C5 -177°; C2-N4-C5-C6 87°; C7-C8-C9-N10 -134°; C9-N10-O11-H28 -178°, 3.5
5: C1-C2-N4-C5 -174°; C2-N4-C5-C6 92°; C7-C8-C9-N10 -4°; C9-N10-O11-H28 178°, 5.6

CC(=O)N[C@H]1CC[C@]2(/C=N/O)[C@H]1CC[C@H]2C#N

1: C1-C2-N4-C5 -180°; C2-N4-C5-C6 173°; C7-C8-C9-N10 -130°; C9-N10-O11-H28 180°, 0.0
2: C1-C2-N4-C5 -178°; C2-N4-C5-C6 172°; C7-C8-C9-N10 -131°; C9-N10-O11-H28 -180°, 0.0
3: C1-C2-N4-C5 -178°; C2-N4-C5-C6 177°; C7-C8-C9-N10 -3°; C9-N10-O11-H28 -178°, 0.8
4: C1-C2-N4-C5 179°; C2-N4-C5-C6 79°; C7-C8-C9-N10 -131°; C9-N10-O11-H28 -180°, 1.4
5: C1-C2-N4-C5 -178°; C2-N4-C5-C6 80°; C7-C8-C9-N10 -131°; C9-N10-O11-H28 180°, 1.4

CC(=O)N[C@H]1CC[C@]2(/C=N/O)[C@@H](C#N)CC[C@@H]12

1: C1-C2-N4-C5 -179°; C2-N4-C5-C6 162°; C7-C8-C9-N10 -4°; C9-N10-O11-H28 173°, 0.0
2: C1-C2-N4-C5 180°; C2-N4-C5-C6 162°; C7-C8-C9-N10 -3°; C9-N10-O11-H28 173°, 0.1
3: C1-C2-N4-C5 178°; C2-N4-C5-C6 163°; C7-C8-C9-N10 -3°; C9-N10-O11-H28 173°, 1.1
4: C1-C2-N4-C5 -180°; C2-N4-C5-C6 106°; C7-C8-C9-N10 109°; C9-N10-O11-H28 -177°; hydrogen bond N4-H···N10 2.10 Å, 6.7
5: C1-C2-N4-C5 177°; C2-N4-C5-C6 165°; C7-C8-C9-N10 -163°; C9-N10-O11-H28 -174°, 11.1

CC(=O)N[C@H]1CC[C@]2(Cl)CSC[C@H](C(=O)O[C@H]3CO3)C[C@H]12

1: C1-C2-N4-C5 175°; C2-N4-C5-C6 172°; C12-C13-C14-O15 -96°; C13-C14-O16-C17 -178°; C14-O16-C17-C18 103°, 0.0
2: C1-C2-N4-C5 174°; C2-N4-C5-C6 170°; C12-C13-C14-O15 96°; C13-C14-O16-C17 177°; C14-O16-C17-C18 101°, 1.8
3: C1-C2-N4-C5 175°; C2-N4-C5-C6 169°; C12-C13-C14-O15 -59°; C13-C14-O16-C17 177°; C14-O16-C17-C18 101°, 2.0
4: C1-C2-N4-C5 178°; C2-N4-C5-C6 171°; C12-C13-C14-O15 -119°; C13-C14-O16-C17 -174°; C14-O16-C17-C18 87°, 4.5
5: C1-C2-N4-C5 177°; C2-N4-C5-C6 166°; C12-C13-C14-O15 -16°; C13-C14-O16-C17 175°; C14-O16-C17-C18 -161°, 5.8

CC(=O)N[C@H]1CC[C@]2(Cl)CSC[C@@H](C(=O)O[C@@H]3CO3)C[C@@H]12

1: C1-C2-N4-C5 175°; C2-N4-C5-C6 143°; C12-C13-C14-O15 9°; C13-C14-O16-C17 -174°; C14-O16-C17-C18 167°, 0.0
2: C1-C2-N4-C5 177°; C2-N4-C5-C6 141°; C12-C13-C14-O15 125°; C13-C14-O16-C17 -179°; C14-O16-C17-C18 161°, 3.7
3: C1-C2-N4-C5 175°; C2-N4-C5-C6 143°; C12-C13-C14-O15 125°; C13-C14-O16-C17 -179°; C14-O16-C17-C18 -97°, 5.6
4: C1-C2-N4-C5 177°; C2-N4-C5-C6 138°; C12-C13-C14-O15 -157°; C13-C14-O16-C17 179°; C14-O16-C17-C18 166°, 7.0
5: C1-C2-N4-C5 178°; C2-N4-C5-C6 140°; C12-C13-C14-O15 -107°; C13-C14-O16-C17 -175°; C14-O16-C17-C18 161°, 7.4